Computed bond dissociation enthalpy by substituent (isolated molecules, 298.15 K, ±2 kJ/mol)

substituent,molecule,product,bond dissociation enthalpy (kJ/mol)
cyclopropyl,NC(=O)CCCCC1CC1,[CH2]C(N)=O + [CH2]CCC1CC1,361.4
phenyl,NC(=O)CCCCc1ccccc1,[CH2]C(N)=O + [CH2]CCc1ccccc1,362.5
ethynyl,C#CCCCCC(N)=O,C#CCC[CH2] + [CH2]C(N)=O,363.0
mercapto,NC(=O)CCCCS,[CH2]C(N)=O + [CH2]CCS,363.5
fluoro,NC(=O)CCCCF,[CH2]C(N)=O + [CH2]CCF,364.0
nitro,NC(=O)CCCC[N+](=O)[O-],[CH2]C(N)=O + [CH2]CC[N+](=O)[O-],365.5
formyl,NC(=O)CCCCC=O,[CH2]C(N)=O + [CH2]CCC=O,367.8
dimethylamino,CN(C)CCCCC(N)=O,[CH2]CCN(C)C + [CH2]C(N)=O,368.0
cyano,N#CCCCCC(N)=O,[CH2]CCC#N + [CH2]C(N)=O,368.7
acetamido,CC(=O)NCCCCC(N)=O,[CH2]CCNC(C)=O + [CH2]C(N)=O,374.9
dimethylphosphoryl,CP(C)(=O)CCCCC(N)=O,[CH2]CCP(C)(C)=O + [CH2]C(N)=O,375.2
phosphonooxy,NC(=O)CCCCOP(=O)(O)O,[CH2]C(N)=O + [CH2]CCOP(=O)(O)O,398.3

substituent,molecule,product,bond dissociation enthalpy (kJ/mol)
amino,NCC(O)Cc1ccccc1,NCC(O)[CH]c1ccccc1 + [H],374.1
chloro,OC(CCl)Cc1ccccc1,OC([CH]c1ccccc1)CCl + [H],374.8
vinyl,C=CCC(O)Cc1ccccc1,C=CCC(O)[CH]c1ccccc1 + [H],375.5
nitro,O=[N+]([O-])CC(O)Cc1ccccc1,O=[N+]([O-])CC(O)[CH]c1ccccc1 + [H],376.0
carbamoyl,NC(=O)CC(O)Cc1ccccc1,NC(=O)CC(O)[CH]c1ccccc1 + [H],376.4
formyl,O=CCC(O)Cc1ccccc1,O=CCC(O)[CH]c1ccccc1 + [H],376.5
methoxy,COCC(O)Cc1ccccc1,COCC(O)[CH]c1ccccc1 + [H],377.5
methyl,CCC(O)Cc1ccccc1,CCC(O)[CH]c1ccccc1 + [H],380.0
hydroxymethyl,OCCC(O)Cc1ccccc1,OCCC(O)[CH]c1ccccc1 + [H],381.1
trifluoromethyl,OC(Cc1ccccc1)CC(F)(F)F,OC([CH]c1ccccc1)CC(F)(F)F + [H],382.9
phenyl,OC(Cc1ccccc1)Cc1ccccc1,OC([CH]c1ccccc1)Cc1ccccc1 + [H],384.5
methylsulfonyl,CS(=O)(=O)CC(O)Cc1ccccc1,CS(=O)(=O)CC(O)[CH]c1ccccc1 + [H],386.5